Distorted molecules, calculated positions (Å), relaxed positions (Å), forces (kJ/mol/Å, ±0.9) and work on the way back, half of force times distance (kJ/mol). Atoms in the order of the SMILES, hydrogens last

NC(=O)CC(=O)C=O

13
positions, relaxed positions, forces, work
N -1.466 -1.150 1.013 -1.501 -1.181 0.967 -205.1 98.0 -55.3 3.3
C -0.215 -1.456 0.538 -0.232 -1.467 0.597 128.1 -414.6 137.6 5.3
O 0.303 -2.623 0.669 0.240 -2.585 0.622 -197.3 284.1 -55.4 12.9
C 0.755 -0.436 0.090 0.648 -0.289 0.199 -1347.6 857.1 1140.7 197.3
C -0.043 1.018 -0.479 0.011 0.935 -0.390 11.0 -78.8 304.8 17.1
O -1.138 1.413 -0.044 -1.135 1.299 -0.232 233.9 -73.6 -160.2 19.6
C 0.972 1.971 -1.215 0.906 1.831 -1.246 -549.2 12.7 -25.6 17.6
O 2.007 1.523 -1.503 2.059 1.578 -1.475 292.1 3.2 -69.9 6.7
H -2.158 -1.936 1.236 -2.098 -1.956 1.186 192.4 147.0 -49.6 5.5
H -1.928 -0.176 0.823 -1.888 -0.273 0.775 155.1 -249.1 30.9 14.4
H 1.255 0.020 1.024 1.180 0.038 1.098 -71.9 -69.4 -118.8 -2.3
H 1.358 -0.626 -0.466 1.419 -0.656 -0.474 1185.4 -462.2 -1127.7 47.6
H 0.343 2.883 -1.596 0.392 2.728 -1.626 173.0 -54.5 48.6 7.7

Sum of the work: 352.8 kJ/mol. Energy above the relaxed shape: 324.5 kJ/mol

C1COO1

8
positions, relaxed positions, forces, work
C -0.287 0.341 0.618 -0.265 0.346 0.639 261.7 42.7 125.5 4.3
C 0.096 -0.585 -0.467 0.086 -0.594 -0.487 12.5 -81.2 -167.5 2.0
O 0.981 0.478 -1.017 0.984 0.415 -1.008 3.3 -202.7 -23.1 6.3
O 0.360 1.406 -0.121 0.334 1.425 -0.117 -93.0 138.0 90.6 2.7
H -1.290 0.566 0.838 -1.315 0.538 0.841 -117.6 7.7 17.6 1.4
H 0.332 0.159 1.536 0.287 0.167 1.561 -80.3 12.8 -46.9 1.3
H 0.613 -1.544 -0.244 0.617 -1.511 -0.243 -18.3 83.9 -5.6 1.3
H -0.726 -0.768 -1.175 -0.727 -0.786 -1.186 31.7 -1.4 9.3 -0.1

Sum of the work: 19.2 kJ/mol. Energy above the relaxed shape: 19.1 kJ/mol